Calculated geometry (isolated molecules, Å, at the energy minimum)

23
C8H11NO2S
H 0.1176 -1.9895 2.3418
C 0.7563 0.2714 -1.2093
C 0.0546 2.7500 2.8208
H 1.8431 1.8639 2.1936
H 1.5410 0.1429 -1.9420
H 1.2238 -1.3964 0.9819
C -0.1427 0.0072 1.7562
O 1.2082 0.8696 -0.0837
H -0.6329 1.6197 0.4397
O 0.5367 -0.9494 -3.7529
C 0.4330 -1.1895 1.6888
H -0.3743 -2.8830 -1.9685
H -1.3323 -0.0689 -0.8117
H 1.2056 3.1090 1.1147
S -0.7788 -0.8263 -3.0831
N -0.6689 3.1058 3.6489
C 0.9333 2.2728 1.7563
H -0.9344 0.1994 2.4708
H -1.4322 -3.0676 -3.4023
C -0.4836 -0.1420 -1.4755
H -2.1057 -2.4123 -1.8843
C -1.2208 -2.4746 -2.5159
C 0.2532 1.1876 0.9159
SMILES: C=C[C@@H](CC#N)O/C=C/[S@](C)=O

23
C8H11NO2S
H 0.0602 1.9525 0.5758
C -1.1810 -2.4626 0.2412
H -3.3374 1.5112 2.0061
H 1.2141 0.7512 -3.4558
C -0.5372 -1.8937 1.4256
C 0.6561 1.2233 0.0410
N -1.7031 -2.8887 -0.6977
S 2.6620 0.3559 -1.6087
H 0.6090 -0.5680 -2.3911
C -2.3482 1.0931 2.1184
C 1.4798 -0.1289 -2.8751
H 0.4785 -2.2806 1.4924
H -1.0887 -2.2041 2.3115
C 1.6292 1.5577 -0.8042
H 1.8934 2.5861 -1.0017
H -0.0028 -0.0014 2.2648
C -1.8467 0.2467 1.2216
H -2.4134 -0.0396 0.3428
O 0.3354 -0.0846 0.2262
O 3.7334 1.1251 -2.2830
H 1.9788 -0.8643 -3.5016
C -0.4906 -0.3702 1.3583
H -1.7809 1.3840 2.9932
SMILES: C=C[C@@H](CC#N)O/C=C\[S@@](C)=O

21
C7H11NOSi
Si 2.5320 2.6363 0.5120
H 1.4280 0.3194 0.5893
H -1.4521 -1.1317 -2.4743
H -0.7996 -1.6921 2.7779
H 2.0857 3.8685 -0.1693
C -0.7006 -0.6154 -0.5275
H -1.9116 -0.1404 1.2382
O -0.7709 0.7359 -0.9686
H 2.6483 2.8970 1.9606
H 0.3667 -2.1940 1.4365
C -1.6499 -2.7893 -1.2186
C -1.6945 -1.3459 -1.4345
C -0.4679 -1.5835 1.7562
C 1.2991 1.3078 0.1677
N -1.5858 -3.9292 -1.0396
H 3.8722 2.2652 0.0155
C -1.0709 -0.7456 0.9179
H -2.7027 -0.9814 -1.2405
C 0.2266 1.5739 -0.5882
H 0.0444 2.5549 -1.0075
H 0.3036 -1.0106 -0.7032
SMILES: C=C[C@@H](CC#N)O/C=C/[SiH3]